Geometry, computed (isolated molecules, Å, at the energy minimum)

**CC[C@H]1CC[C@](S)(C(C)(C)C)N1, C10H21NS**

33
C10H21NS
H -2.2441 0.5453 -1.0117
C 1.8359 0.8363 0.0886
C -1.6730 -0.2824 -0.5775
S 0.9910 -1.8021 0.7282
H 2.9059 -0.7286 -0.9791
C -1.7379 -0.2015 0.9545
H -2.6157 0.3392 1.3028
H -0.1206 0.2861 2.3592
N -0.2493 -0.0700 -0.8998
H 2.1700 1.0982 2.2267
C -3.7142 -1.7373 -0.8758
C -0.4343 0.4923 1.3387
H -2.0443 -1.6013 -2.2238
H 2.3115 2.8372 -0.5441
H 1.5778 -1.5992 1.9141
H 3.1900 -0.1489 1.4872
H -0.5408 1.5703 1.2187
C 1.4342 2.2871 -0.2023
H 1.0607 2.7927 0.6875
H 3.5534 0.8986 -1.2101
H 2.0695 0.4279 -2.0324
C 2.6356 0.3184 -1.1073
H -1.6691 -2.4162 -0.7088
H 3.5292 1.5536 1.2041
H 0.6732 2.3307 -0.9797
C 2.7279 0.8246 1.3298
C 0.5616 -0.0284 0.2981
H -4.2723 -0.8952 -1.2874
C -2.2243 -1.5818 -1.1453
H -3.9164 -1.7796 0.1942
H -1.7644 -1.2063 1.3762
H -4.1045 -2.6490 -1.3248
H 0.0980 -0.7107 -1.5987

Rotational constants (GHz): 1.414, 0.526, 0.493

**CC[C@H]1CC[C@@](S)(C(C)(C)C)N1, C10H21NS**

33
C10H21NS
H 0.9233 2.3909 -0.1526
H -1.4502 3.4597 1.4416
C -1.0423 1.6122 0.4190
H -3.1812 1.1739 0.4360
C -2.4224 1.5695 -0.2385
C -0.5277 0.1739 0.7129
N -0.4119 -0.5918 -0.5179
H -0.0240 1.7464 -1.4958
H -0.1598 2.5253 2.1914
H 1.3287 1.1128 1.4303
H 1.8342 -4.0330 -0.8586
S -1.5751 -0.7134 1.9734
C -1.1274 2.4490 1.6942
H 1.3792 -1.3785 -2.3360
H -2.7234 -0.6993 1.2869
H 3.0618 -2.8002 -1.1338
H 2.3874 -3.6888 -2.4945
C 1.0529 -2.1878 -1.6794
C 2.1469 -3.2364 -1.5342
H -2.4082 0.9730 -1.1512
H -1.2906 -1.0138 -0.7861
C 0.9058 0.1192 1.3129
H 2.4655 -1.3494 0.8460
H -0.4459 3.3055 -0.7679
H 2.2077 -0.1262 -0.4074
H -2.7263 2.5805 -0.5111
C 1.7124 -0.7481 0.3411
H -1.8381 2.0267 2.4014
H 0.8827 -0.3354 2.3030
H 0.1741 -2.6388 -2.1473
C -0.0832 2.2981 -0.5608
C 0.6453 -1.5854 -0.3491
H 0.3298 -2.3903 0.3323

Rotational constants (GHz): 1.308, 0.526, 0.478

**CC[C@H]1CC[C@H]([Si](C)(C)CC)NC1, C11H25NSi**

38
C11H25NSi
H 0.0338 1.1043 2.9259
H 1.4354 -1.8073 -4.2203
N -0.5954 -0.9627 -0.2573
H 2.2577 -0.3886 -3.5864
Si -0.0232 1.0285 -2.0812
H 2.3002 1.8954 -2.2820
H -0.8586 -2.5712 3.4232
H -0.9933 1.5021 0.7235
H 1.2026 2.7712 -3.3484
H 1.3242 0.1637 2.1886
H -0.5171 -1.5403 5.6173
C 0.2651 0.4315 2.0987
C 1.4111 -1.0575 -3.4298
H -1.7811 2.6513 -1.4187
H 1.3481 -0.1011 -0.3669
C -0.6399 -0.8966 4.7474
H -1.6279 -0.5648 2.1786
C -0.5683 -0.8439 2.1933
C -0.3081 -1.7051 0.9651
H -1.9596 2.1828 -3.1085
H -2.4758 1.0819 -1.8252
H -0.4975 -1.5802 -1.0528
H -1.6768 -0.5582 4.7261
H 1.2249 3.1264 -1.6242
C 0.2831 0.2015 -0.4113
C -1.7173 1.8114 -2.1116
C 0.0386 1.1429 0.7672
H 1.5803 -1.5735 -2.4832
H 0.7673 -1.9234 3.4806
H -0.0072 -0.0225 4.8927
H 0.6940 2.0139 0.6915
C 0.0887 -0.2850 -3.4183
H -0.7513 -0.9774 -3.3042
C -0.2892 -1.6389 3.4645
H -0.9435 -2.5921 0.9928
H -0.0653 0.2017 -4.3860
C 1.2994 2.3228 -2.3583
H 0.7419 -2.0430 0.9974

Rotational constants (GHz): 1.316, 0.334, 0.306

**CC[C@H]1CC[C@@H]([Si](C)(C)CC)NC1, C11H25NSi**

38
C11H25NSi
Si 0.9881 1.2737 -1.2956
H -2.6148 -1.8647 0.3107
C -1.5270 -1.7666 0.2842
C -1.2857 -0.8483 4.0699
H 1.0004 -2.4100 1.1192
H -1.1408 -2.7588 2.1467
H 0.8575 -1.1508 -0.9905
H -0.0443 0.3324 -4.8679
H -0.5913 2.7825 -0.0948
C -1.1215 -0.5108 -0.4864
H -0.2301 -0.6324 4.2307
C 0.1743 1.4107 -2.9807
H 3.1613 0.3890 -2.0991
H -0.9016 1.5516 -2.8426
C -0.9648 -1.7701 1.7084
H -1.6179 0.3653 -0.0573
H -1.4798 -1.8527 4.4484
H -1.8590 -0.1468 4.6745
H -1.4644 -0.5850 -1.5213
H -2.7466 -0.8846 2.4976
H -1.4633 0.2678 2.2400
C 0.3989 -0.3098 -0.4505
C 0.5510 -1.5572 1.6356
H 3.3162 1.1085 -0.4998
N 0.9550 -0.3557 0.9105
H 0.7959 3.6737 -0.7135
C -1.6674 -0.7442 2.5989
H 3.2214 2.1438 -1.9312
H 1.4960 0.0598 -4.0658
C 0.4892 2.7390 -0.2410
C 0.4295 0.2083 -3.8947
H 0.9636 2.7035 0.7414
C 2.8450 1.2264 -1.4756
H 0.5352 2.3249 -3.4616
H 0.6506 0.4622 1.4255
H 0.0404 -0.7114 -3.4561
H -1.1402 -2.6403 -0.2489
H 0.9912 -1.5227 2.6324

Rotational constants (GHz): 1.178, 0.381, 0.349